Calculated heats of reaction (gas phase, 298.15 K, ±0.04 eV)

reaction: heat of reaction (eV); Gibbs energy of reaction (eV)
- CS(=O)(=O)c1cccc(C(CBr)=NO)c1 + water (O) → CS(=O)(=O)c1cccc(C(=O)CBr)c1 + hydroxylamine (NO): 0.502; 0.425
- CS(=O)(=O)c1cc(C(=O)CC(=O)O)ccc1Cl + hydrogen chloride (Cl) → CS(=O)(=O)c1cccc(C(=O)CC(=O)O)c1 + chlorine (ClCl): 1.114; 1.082
- CCC(=O)c1cccc(S(C)(=O)=O)c1 + fluoroform (FC(F)F) → CS(=O)(=O)c1cccc(C(=O)CC(F)(F)F)c1 + methane (C): -0.197; -0.092
- CCC(=O)c1cccc(S(C)(=O)=O)c1 + formamide (NC=O) → CS(=O)(=O)c1cccc(C(=O)CC(N)=O)c1 + methane (C): -0.367; -0.242
- COC(O)(CC=O)c1cccc(S(C)(=O)=O)c1 → CS(=O)(=O)c1cccc(C(=O)CC=O)c1 + methanol (CO): 0.461; -0.122
- CS(=O)(=O)c1cccc(C(O)CCN)c1 → CS(=O)(=O)c1cccc(C(=O)CCN)c1 + hydrogen ([H][H]): 0.675; 0.278